Bonds broken and formed (computed, gas phase, 298.15 K, bond dissociation enthalpies in kcal/mol, ±0.5 kcal/mol)

CC(CF)CC1CC1 + hydrogen peroxide (OO) → OC(CF)CC1CC1 + methanol (CO): ΔH -49.5 kcal/mol
  broken: C-C in CC(CF)CC1CC1 89.1, O-O in hydrogen peroxide (OO) 50.1
  formed: C-O in OC(CF)CC1CC1 96.9, C-O in methanol (CO) 91.8